**Heats of reaction, calculated (gas phase, 298.15 K, ±0.03 eV)**

{"reaction": "CC(=O)CNC(=O)c1ccccc1 + [H][H] → CC(O)CNC(=O)c1ccccc1", "type": "hydrogenation of the C=O bond", "reaction_enthalpy_ev": -0.623}
{"reaction": "CC(=O)CNC(=O)c1ccccc1 + O → CC(=O)CN + O=C(O)c1ccccc1", "type": "hydrolysis of the C(=O)-N bond", "reaction_enthalpy_ev": 0.274}
{"reaction": "CC(=O)CNC(=O)c1ccccc1 + C → CC(C)=O + CNC(=O)c1ccccc1", "type": "exchange of groups with methane", "reaction_enthalpy_ev": 0.241}
{"reaction": "CC(=O)CNC(=O)c1ccccc1 + O[N+](=O)[O-] → CC(=O)CNC(=O)c1ccc([N+](=O)[O-])cc1 + O", "type": "nitration of the aromatic ring with nitric acid", "reaction_enthalpy_ev": -1.288}
{"reaction": "CC(=O)CNC(=O)c1ccccc1 + O[N+](=O)[O-] → CC(=O)CNC(=O)c1ccccc1[N+](=O)[O-] + O", "type": "nitration of the aromatic ring with nitric acid", "reaction_enthalpy_ev": -1.079}
{"reaction": "CC(=O)CNC(=O)c1ccccc1 + CO → COC(C)(O)CNC(=O)c1ccccc1", "type": "addition of methanol to the carbonyl group", "reaction_enthalpy_ev": -0.415}
{"reaction": "CC(=O)CNC(=O)c1ccccc1 + ClCl → CC(=O)CNC(=O)c1ccccc1Cl + Cl", "type": "chlorination of the aromatic ring", "reaction_enthalpy_ev": -1.149}
{"reaction": "CC(=O)CNC(=O)c1ccccc1 + ClCl → O=C(CCl)CNC(=O)c1ccccc1 + Cl", "type": "chlorination of a saturated carbon", "reaction_enthalpy_ev": -1.034}
{"reaction": "SC1CNCCO1 + ClCl → SC1(Cl)CNCCO1 + Cl", "type": "chlorination of a saturated carbon", "reaction_enthalpy_ev": -1.352}
{"reaction": "SC1CNCCO1 + ClCl → SC1OCCNC1Cl + Cl", "type": "chlorination of a saturated carbon", "reaction_enthalpy_ev": -1.280}
{"reaction": "C=Cc1cc(SC)cc(C(C)=O)c1 + C#N → C=Cc1cc(SC)cc(C(C)(O)C#N)c1", "type": "addition of hydrogen cyanide to the carbonyl group", "reaction_enthalpy_ev": -0.349}
{"reaction": "C=Cc1cc(SC)cc(C(C)=O)c1 + ClCl → C=Cc1cc(C(C)=O)cc(SC)c1Cl + Cl", "type": "chlorination of the aromatic ring", "reaction_enthalpy_ev": -1.137}
{"reaction": "C=Cc1cc(SC)cc(C(C)=O)c1 + [H][H] → C=Cc1cc(SC)cc(C(C)O)c1", "type": "hydrogenation of the C=O bond", "reaction_enthalpy_ev": -0.528}
{"reaction": "C=Cc1cc(SC)cc(C(C)=O)c1 + CN → C=Cc1cc(SC)cc(C(C)=NC)c1 + O", "type": "imine formation with methylamine", "reaction_enthalpy_ev": 0.008}
{"reaction": "C=Cc1cc(SC)cc(C(C)=O)c1 + O → CSc1cc(CCO)cc(C(C)=O)c1", "type": "addition of water to the C=C bond", "reaction_enthalpy_ev": -0.314}
{"reaction": "C=Cc1cc(SC)cc(C(C)=O)c1 + C → C=C + CSc1cc(C)cc(C(C)=O)c1", "type": "exchange of groups with methane", "reaction_enthalpy_ev": 0.355}
{"reaction": "C=Cc1cc(SC)cc(C(C)=O)c1 + Cl → CSc1cc(CCCl)cc(C(C)=O)c1", "type": "addition of hydrogen chloride to the C=C bond", "reaction_enthalpy_ev": -0.556}
{"reaction": "C=Cc1cc(SC)cc(C(C)=O)c1 + Br → CSc1cc(CCBr)cc(C(C)=O)c1", "type": "addition of hydrogen bromide to the C=C bond", "reaction_enthalpy_ev": -0.650}
{"reaction": "C=CC1CCC(C#N)C1 + O → CC(O)C1CCC(C#N)C1", "type": "addition of water to the C=C bond", "reaction_enthalpy_ev": -0.555}
{"reaction": "C=CC1CCC(C#N)C1 + Cl → CC(Cl)C1CCC(C#N)C1", "type": "addition of hydrogen chloride to the C=C bond", "reaction_enthalpy_ev": -0.797}
{"reaction": "C=CC1CCC(C#N)C1 + ClCl → C=CC1CCC(C#N)C1Cl + Cl", "type": "chlorination of a saturated carbon", "reaction_enthalpy_ev": -1.291}
{"reaction": "C=CC1CCC(C#N)C1 + O → C=CC1CCC(C(N)=O)C1", "type": "addition of water to the C≡N bond", "reaction_enthalpy_ev": -0.746}
{"reaction": "C=CC1CCC(C#N)C1 + [H][H] → CCC1CCC(C#N)C1", "type": "hydrogenation of the C=C bond", "reaction_enthalpy_ev": -1.301}
{"reaction": "C=CC1CCC(C#N)C1 + C=CC=C → N#CC1CCC(C2CC=CCC2)C1", "type": "Diels-Alder reaction with 1,3-butadiene", "reaction_enthalpy_ev": -1.709}
{"reaction": "C=CC1CCC(C#N)C1 + Br → N#CC1CCC(CCBr)C1", "type": "addition of hydrogen bromide to the C=C bond", "reaction_enthalpy_ev": -0.736}
{"reaction": "C=CC1CCC(C#N)C1 + C → C#N + C=CC1CCC(C)C1", "type": "exchange of groups with methane", "reaction_enthalpy_ev": 0.425}
{"reaction": "NCc1ncnc2nccnc12 + O[N+](=O)[O-] → NCc1ncnc2nc([N+](=O)[O-])cnc12 + O", "type": "nitration of the aromatic ring with nitric acid", "reaction_enthalpy_ev": -1.067}
{"reaction": "NCc1ncnc2nccnc12 + ClCl → NCc1ncnc2nc(Cl)cnc12 + Cl", "type": "chlorination of the aromatic ring", "reaction_enthalpy_ev": -1.315}
{"reaction": "NCc1ncnc2nccnc12 + ClCl → NC(Cl)c1ncnc2nccnc12 + Cl", "type": "chlorination of a saturated carbon", "reaction_enthalpy_ev": -1.445}
{"reaction": "NCc1ncnc2nccnc12 + ClCl → NCc1nc(Cl)nc2nccnc12 + Cl", "type": "chlorination of the aromatic ring", "reaction_enthalpy_ev": -1.293}
{"reaction": "NCc1ncnc2nccnc12 + C → CN + Cc1ncnc2nccnc12", "type": "exchange of groups with methane", "reaction_enthalpy_ev": 0.169}
{"reaction": "NCc1ncnc2nccnc12 + O[N+](=O)[O-] → NCc1nc([N+](=O)[O-])nc2nccnc12 + O", "type": "nitration of the aromatic ring with nitric acid", "reaction_enthalpy_ev": -1.063}
{"reaction": "C#Cc1cc(C2CC2)cc(F)n1 + ClCl → C#Cc1nc(F)cc(C2CC2)c1Cl + Cl", "type": "chlorination of the aromatic ring", "reaction_enthalpy_ev": -1.124}
{"reaction": "C#Cc1cc(C2CC2)cc(F)n1 + [H][H] → C#Cc1cc(C(C)C)cc(F)n1", "type": "opening of the three-membered ring with hydrogen", "reaction_enthalpy_ev": -1.575}
{"reaction": "C#Cc1cc(C2CC2)cc(F)n1 + [H][H] → C#Cc1cc(CCC)cc(F)n1", "type": "opening of the three-membered ring with hydrogen", "reaction_enthalpy_ev": -1.533}
{"reaction": "C#Cc1cc(C2CC2)cc(F)n1 + O[N+](=O)[O-] → C#Cc1nc(F)cc(C2CC2)c1[N+](=O)[O-] + O", "type": "nitration of the aromatic ring with nitric acid", "reaction_enthalpy_ev": -0.945}
{"reaction": "C#Cc1cc(C2CC2)cc(F)n1 + ClCl → C#Cc1cc(C2CC2)c(Cl)c(F)n1 + Cl", "type": "chlorination of the aromatic ring", "reaction_enthalpy_ev": -1.089}
{"reaction": "C#Cc1cc(C2CC2)cc(F)n1 + ClCl → C#Cc1cc(C2CC2Cl)cc(F)n1 + Cl", "type": "chlorination of a saturated carbon", "reaction_enthalpy_ev": -1.122}
{"reaction": "C#Cc1cc(C2CC2)cc(F)n1 + ClCl → C#Cc1cc(C2(Cl)CC2)cc(F)n1 + Cl", "type": "chlorination of a saturated carbon", "reaction_enthalpy_ev": -1.132}